# Conformers, calculated (gas phase, atoms numbered as in the SMILES, hydrogens last, machine-learned potential, ±0.004 eV)

## C[S@](=O)[C@H]1CC[C@H]1[S@](C)=O

conformer: shape, relative energy (eV)
- 1: C1-S2-C4-C5 177°; C6-C7-S8-C9 -79°, 0.000
- 2: C1-S2-C4-C5 171°; C6-C7-S8-C9 -70°, 0.012
- 3: C1-S2-C4-C5 80°; C6-C7-S8-C9 -65°, 0.034

## C[S@](=O)[C@H]1CC[C@@H]1[S@](C)=O

- 1: C1-S2-C4-C5 67°; C6-C7-S8-C9 66°, 0.000
- 2: C1-S2-C4-C5 73°; C6-C7-S8-C9 -180°, 0.154
- 3: C1-S2-C4-C5 75°; C6-C7-S8-C9 -46°, 0.160
- 4: C1-S2-C4-C5 -52°; C6-C7-S8-C9 178°, 0.165

## C[S@](=O)[C@@H]1CC[C@H]1[S@](C)=O

- 1: C1-S2-C4-C5 174°; C6-C7-S8-C9 -75°, 0.000
- 2: C1-S2-C4-C5 -157°; C6-C7-S8-C9 -156°, 0.041
- 3: C1-S2-C4-C5 172°; C6-C7-S8-C9 50°, 0.182
- 4: C1-S2-C4-C5 89°; C6-C7-S8-C9 -72°, 0.250
- 5: C1-S2-C4-C5 -81°; C6-C7-S8-C9 54°, 0.252

## C[S@@](=O)[C@H]1CC[C@H]1[S@](C)=O

- 1: C1-S2-C4-C5 -177°; C6-C7-S8-C9 -67°, 0.000
- 2: C1-S2-C4-C5 -40°; C6-C7-S8-C9 169°, 0.035
- 3: C1-S2-C4-C5 66°; C6-C7-S8-C9 48°, 0.134